**Computed enthalpies of isomers (gas phase, 298.15 K, ±0.3 kcal/mol)**

C16H14N4S:

isomer: ΔH relative to the lowest isomer listed (kcal/mol)
C(=N\c1cncnc1)/c1ccccc1NCc1ccsc1: 0.0
C(=N/c1cncnc1)/c1ccccc1NCc1ccsc1: 8.0

C11H14N2O:

NC(=O)C/N=C/CCc1ccccc1: 0.0
NC(=O)C/N=C\CCc1ccccc1: 2.8